**Calculated electron affinities of radicals (isolated molecules, 298.15 K, ±1.9 kJ/mol)**

radical	anion	electron affinity (kJ/mol)
O=C1[CH]CCN1[N+](=O)[O-]	O=C1[CH-]CCN1[N+](=O)[O-]	233
CN=C(CCC[O])OC	CN=C(CCC[O-])OC	209
CSCC(C)(C)C[NH]	CSCC(C)(C)C[NH-]	110
[CH2]S(=O)C(=C)C=C	C=CC(=C)S([CH2-])=O	182
O=C1OC[C]1CCO	O=C1OC[C-]1CCO	202
[O]CCC1COC1=O	O=C1OCC1CC[O-]	241
C1CC2C[N]CC12	C1CC2C[N-]CC12	78
CCC(=S)[CH]C(=O)O	CCC(=S)[CH-]C(=O)O	323
CCC(=S)CC([O])=O	CCC(=S)CC(=O)[O-]	378
[NH]C(=O)CC(N)CCl	[NH-]C(=O)CC(N)CCl	314
NC(=O)[CH]C(N)CCl	NC(=O)[CH-]C(N)CCl	196
[NH]C(CCl)CC(N)=O	[NH-]C(CCl)CC(N)=O	207